Bonds broken and formed (calculated, gas phase, 298.15 K, bond dissociation enthalpies in kcal/mol, ±0.5 kcal/mol)

BrC1C=CC=CC=C1 + hydrogen chloride (Cl) -> ClC1(Br)C=CC=CC=C1 + hydrogen ([H][H]): ΔH 18.5 kcal/mol
  broken: C-H in BrC1C=CC=CC=C1 75.1, Cl-H in hydrogen chloride (Cl) 103.0
  formed: C-Cl in ClC1(Br)C=CC=CC=C1 55.5, H-H in hydrogen ([H][H]) 104.1